Bond strengths, calculated (gas phase, 298.15 K, machine-learned potential, ±0.5 kcal/mol):

**Fc1cc(Br)on1**

bond: radicals formed; bond dissociation enthalpy (kcal/mol)
C-F: [F] (fluorine atom) + Brc1c[c]no1; 126.9
C-Br: Fc1c[c]on1 + [Br] (bromine atom); 84.4
C-H: Fc1[c]c(Br)on1 + [H] (hydrogen atom); 123.8

**Fc1cc(S)no1**

C-F: [F] (fluorine atom) + Sc1c[c]on1; 129.0
C-S: Fc1c[c]no1 + [SH] (sulfanyl radical); 91.7
C-H: Fc1[c]c(S)no1 + [H] (hydrogen atom); 123.5
S-H: Fc1cc([S])no1 + [H] (hydrogen atom); 85.0

**N#Cc1cc(C#N)on1**

C-C: [C]#N + N#Cc1c[c]no1; 131.3
C-C: N#Cc1c[c]on1 + [C]#N; 132.8
C-H: N#Cc1[c]c(C#N)on1 + [H] (hydrogen atom); 124.1

**N#Cc1cc(CF)on1**

C-C: [C]#N + FCc1c[c]no1; 132.4
C-C: N#Cc1c[c]on1 + [CH2]F; 110.5
C-F: [CH2]c1cc(C#N)no1 + [F] (fluorine atom); 96.0
C-H: N#Cc1[c]c(CF)on1 + [H] (hydrogen atom); 124.0
C-H: N#Cc1cc([CH]F)on1 + [H] (hydrogen atom); 88.5

**N#Cc1cc(CN)no1**

C-C: [C]#N + NCc1c[c]on1; 134.4
C-C: N#Cc1c[c]no1 + [CH2]N; 103.2
C-N: [CH2]c1cc(C#N)on1 + [NH2] (amino radical); 77.1
C-H: N#Cc1[c]c(CN)no1 + [H] (hydrogen atom); 122.9
C-H: N#Cc1cc([CH]N)no1 + [H] (hydrogen atom); 83.3
N-H: N#Cc1cc(C[NH])no1 + [H] (hydrogen atom); 100.9

**N#Cc1cc(CN)on1**

C-C: [C]#N + NCc1c[c]no1; 132.9
C-C: N#Cc1c[c]on1 + [CH2]N; 105.6
C-N: [CH2]c1cc(C#N)no1 + [NH2] (amino radical); 73.3
C-H: N#Cc1[c]c(CN)on1 + [H] (hydrogen atom); 122.9
C-H: N#Cc1cc([CH]N)on1 + [H] (hydrogen atom); 80.2
N-H: N#Cc1cc(C[NH])on1 + [H] (hydrogen atom); 100.7